**Electron affinities of radicals, calculated (isolated molecules, 298.15 K, from a machine-learned potential, ±0.6 kcal/mol)**

radical	anion	electron affinity (kcal/mol)
Cc1ccc([CH]C(=O)C(=O)O)cc1	Cc1ccc([CH-]C(=O)C(=O)O)cc1	66.1
Cc1ccc(S(=O)(=O)c2cnsc2)c(C([NH])=O)c1	Cc1ccc(S(=O)(=O)c2cnsc2)c(C([NH-])=O)c1	81.0
[O]S(=O)(=O)OC1CCCC(O)C1	O=S(=O)([O-])OC1CCCC(O)C1	111.8
[O]C1CCCC(OS(=O)(=O)O)C1	O=S(=O)(O)OC1CCCC([O-])C1	59.5
C=CC1CCCC(C[O])N1	C=CC1CCCC(C[O-])N1	48.2
C=CC1CCCC(CO)[N]1	C=CC1CCCC(CO)[N-]1	35.4
[CH2]C(=O)NC1CCCC(C(F)(F)F)C1	[CH2-]C(=O)NC1CCCC(C(F)(F)F)C1	40.6
CC(=O)[N]C1CCCC(C(F)(F)F)C1	CC(=O)[N-]C1CCCC(C(F)(F)F)C1	69.6